# Bond dissociation enthalpy by substituent (calculated, isolated molecules, 298.15 K, ±0.5 kcal/mol)

| substituent | molecule | product | bond dissociation enthalpy (kcal/mol) |
| --- | --- | --- | --- |
| vinyl | C=CC(O)CC(=O)C[Si](C)(C)C | C=C[C](O)CC(=O)C[Si](C)(C)C + [H] | 78.6 |
| formyl | C[Si](C)(C)CC(=O)CC(O)C=O | C[Si](C)(C)CC(=O)C[C](O)C=O + [H] | 80.0 |
| benzyl | C[Si](C)(C)CC(=O)CC(O)Cc1ccccc1 | C[Si](C)(C)CC(=O)C[C](O)Cc1ccccc1 + [H] | 93.0 |
| chloromethyl | C[Si](C)(C)CC(=O)CC(O)CCl | C[Si](C)(C)CC(=O)C[C](O)CCl + [H] | 93.6 |
| trifluoromethyl | C[Si](C)(C)CC(=O)CC(O)C(F)(F)F | C[Si](C)(C)CC(=O)C[C](O)C(F)(F)F + [H] | 93.6 |
| hydroxymethyl | C[Si](C)(C)CC(=O)CC(O)CO | C[Si](C)(C)CC(=O)C[C](O)CO + [H] | 94.7 |
| H | C[Si](C)(C)CC(=O)CCO | C[Si](C)(C)CC(=O)C[CH]O + [H] | 95.1 |

| substituent | molecule | product | bond dissociation enthalpy (kcal/mol) |
| --- | --- | --- | --- |
| methylthio | CSCCCC=[N+]=[N-] | [CH2]SC + [CH2]CC=[N+]=[N-] | 82.5 |
| methoxycarbonyl | COC(=O)CCCC=[N+]=[N-] | [CH2]C(=O)OC + [CH2]CC=[N+]=[N-] | 87.1 |
| cyclopropyl | [N-]=[N+]=CCCCC1CC1 | [CH2]CC=[N+]=[N-] + [CH2]C1CC1 | 87.1 |
| H | CCCC=[N+]=[N-] | [CH3] + [CH2]CC=[N+]=[N-] | 90.1 |
| bromo | [N-]=[N+]=CCCCBr | [CH2]CC=[N+]=[N-] + [CH2]Br | 90.7 |
| nitro | [N-]=[N+]=CCCC[N+](=O)[O-] | [CH2]CC=[N+]=[N-] + [CH2][N+](=O)[O-] | 91.3 |
| fluoro | [N-]=[N+]=CCCCF | [CH2]CC=[N+]=[N-] + [CH2]F | 92.5 |
| methylsulfonyl | CS(=O)(=O)CCCC=[N+]=[N-] | [CH2]S(C)(=O)=O + [CH2]CC=[N+]=[N-] | 93.6 |

| substituent | molecule | product | bond dissociation enthalpy (kcal/mol) |
| --- | --- | --- | --- |
| dimethylphosphino | C=CCc1cccc(P(C)C)c1 | C=CCc1[c]c(P(C)C)ccc1 + [H] | 111.4 |
| acetyl | C=CCc1cccc(C(C)=O)c1 | C=CCc1[c]c(C(C)=O)ccc1 + [H] | 111.8 |
| methyl | C=CCc1cccc(C)c1 | C=CCc1[c]c(C)ccc1 + [H] | 112.6 |
| H | allylbenzene, C=CCc1ccccc1 | C=CCc1[c]cccc1 + [H] | 112.7 |
| carboxy | C=CCc1cccc(C(=O)O)c1 | C=CCc1[c]c(C(=O)O)ccc1 + [H] | 113.9 |
| trifluoromethyl | C=CCc1cccc(C(F)(F)F)c1 | C=CCc1[c]c(C(F)(F)F)ccc1 + [H] | 114.2 |